A relaxed molecule, calculated positions (Å). Atoms in the order of the SMILES, hydrogens last

# CS(=O)(=O)c1ccc(C(F)(F)F)s1

Double bonds: S2=O3, S2=O4
Aromatic bonds: C5:C6, C5:S13, C6:C7, C7:C8, C8:S13

18
CS(=O)(=O)c1ccc(C(F)(F)F)s1
C 0.68 -2.90 -0.64
S 1.65 -1.45 -0.90
O 2.75 -1.49 0.01
O 1.86 -1.30 -2.31
C 0.60 -0.15 -0.39
C -0.21 0.60 -1.21
C -0.95 1.56 -0.48
C -0.68 1.50 0.86
C -1.30 2.34 1.93
F -0.38 2.89 2.73
F -2.12 1.62 2.71
F -2.02 3.32 1.40
S 0.48 0.30 1.26
H 0.42 -2.96 0.41
H -0.21 -2.85 -1.27
H 1.31 -3.74 -0.93
H -0.24 0.46 -2.28
H -1.64 2.26 -0.91